Enthalpies of homolysis (computed, isolated molecules, 298.15 K, ±2 kJ/mol):

CSc1ccnc(-c2ccccc2)n1:

bond: radicals formed | enthalpy of homolysis (kJ/mol)
C-S: methyl radical ([CH3]) + [S]c1ccnc(-c2ccccc2)n1 | 323.3
C-S: C[S] + [c]1ccnc(-c2ccccc2)n1 | 354.5
C-H: [CH2]Sc1ccnc(-c2ccccc2)n1 + hydrogen atom ([H]) | 398.4
C-H: CSc1c[c]nc(-c2ccccc2)n1 + hydrogen atom ([H]) | 446.6
C-H: CSc1ccnc(-c2c[c]ccc2)n1 + hydrogen atom ([H]) | 471.3
C-H: CSc1ccnc(-c2cc[c]cc2)n1 + hydrogen atom ([H]) | 471.8
C-H: CSc1ccnc(-c2[c]cccc2)n1 + hydrogen atom ([H]) | 474.9
C-H: CSc1[c]cnc(-c2ccccc2)n1 + hydrogen atom ([H]) | 481.8
C-C: CSc1ccn[c]n1 + phenyl radical ([c]1ccccc1) | 491.4

CSc1ccnc(C(C)(C)C)n1:

C-C: CSc1ccnc([C](C)C)n1 + methyl radical ([CH3]) | 317.1
C-S: methyl radical ([CH3]) + CC(C)(C)c1nccc([S])n1 | 322.7
C-S: C[S] + CC(C)(C)c1n[c]ccn1 | 354.7
C-H: [CH2]Sc1ccnc(C(C)(C)C)n1 + hydrogen atom ([H]) | 397.8
C-C: CSc1ccn[c]n1 + tert-butyl radical (C[C](C)C) | 413.2
C-H: [CH2]C(C)(C)c1nccc(SC)n1 + hydrogen atom ([H]) | 429.3
C-H: CSc1c[c]nc(C(C)(C)C)n1 + hydrogen atom ([H]) | 445.6
C-H: CSc1[c]cnc(C(C)(C)C)n1 + hydrogen atom ([H]) | 480.6

CSc1ccnc(C(C)=O)n1:

C-S: methyl radical ([CH3]) + CC(=O)c1nccc([S])n1 | 329.1
C-S: C[S] + CC(=O)c1n[c]ccn1 | 359.5
C-C: CSc1ccnc([C]=O)n1 + methyl radical ([CH3]) | 363.9
C-C: CSc1ccn[c]n1 + acetyl radical (C[C]=O) | 383.0
C-H: [CH2]C(=O)c1nccc(SC)n1 + hydrogen atom ([H]) | 399.3
C-H: [CH2]Sc1ccnc(C(C)=O)n1 + hydrogen atom ([H]) | 399.3
C-H: CSc1c[c]nc(C(C)=O)n1 + hydrogen atom ([H]) | 450.4
C-H: CSc1[c]cnc(C(C)=O)n1 + hydrogen atom ([H]) | 480.5

CSc1ccnc(C(C)C)n1:

C-S: methyl radical ([CH3]) + CC(C)c1nccc([S])n1 | 323.3
C-C: C[CH]c1nccc(SC)n1 + methyl radical ([CH3]) | 326.7
C-S: C[S] + CC(C)c1n[c]ccn1 | 354.4
C-H: CSc1ccnc([C](C)C)n1 + hydrogen atom ([H]) | 359.7
C-H: [CH2]Sc1ccnc(C(C)C)n1 + hydrogen atom ([H]) | 397.9
C-C: CSc1ccn[c]n1 + isopropyl radical (C[CH]C) | 420.1
C-H: [CH2]C(C)c1nccc(SC)n1 + hydrogen atom ([H]) | 428.4
C-H: CSc1c[c]nc(C(C)C)n1 + hydrogen atom ([H]) | 447.1
C-H: CSc1[c]cnc(C(C)C)n1 + hydrogen atom ([H]) | 480.5